**Geometry, calculated (isolated molecules, Å, at the energy minimum)**

54
C18H31N3OSi
C -2.061 2.525 0.281
H 1.362 0.771 -3.996
H -0.419 -0.536 -1.615
H -1.403 0.206 -4.891
C 1.493 -1.159 3.259
H -0.823 -2.895 3.274
H 2.242 -1.691 -0.717
H 1.062 -3.927 4.090
H -2.283 4.610 0.555
H 0.015 4.256 -4.194
H -2.394 2.174 1.244
N -2.015 3.846 -0.037
H 0.021 -0.259 4.494
C -0.409 -2.323 4.104
H 0.860 -3.378 -1.878
H -0.187 3.127 -5.528
N -1.652 1.774 -0.709
C 1.150 -1.616 -0.595
H 1.741 2.260 -3.165
H -1.860 -0.325 2.795
C 1.635 -1.826 1.889
H 1.144 1.224 -0.978
H -1.417 4.883 -1.816
H -1.173 -0.465 0.406
H -1.605 3.839 -4.762
C -1.813 0.691 -4.003
H -0.516 0.735 2.401
C 1.092 1.379 -3.125
H -2.778 1.124 -4.270
C 0.030 -0.929 3.632
H 2.698 -1.885 1.632
C 1.394 0.602 -1.839
C -1.543 3.936 -1.323
H 0.769 -1.264 -2.686
C 0.883 -2.987 4.620
C 0.870 -1.065 0.806
H 1.241 -0.033 0.810
H 1.259 -2.849 1.938
C 0.669 -3.027 -0.844
O 0.133 -3.764 -0.052
Si -0.662 2.015 -3.367
H 2.469 0.402 -1.782
C -0.616 -1.012 1.167
H 2.828 -2.437 4.172
N 1.944 -1.990 4.375
H 2.048 -0.216 3.259
H 0.835 -3.212 5.684
C -0.607 3.443 -4.572
H -1.990 -0.075 -3.248
C 0.649 -0.724 -1.741
C -1.317 2.649 -1.745
H -1.010 -2.028 1.206
H -1.177 -2.261 4.874
C -0.804 -0.316 2.512
SMILES: C[Si](C)(CCC[C@H](C=O)[C@H]1CC[C@H]2CCN[C@H]2C1)c1c[nH]cn1